# Bond strengths, calculated (isolated molecules, 298.15 K, ±2 kJ/mol)

## O=C(COc1ccccc1)OC[N+](=O)[O-]

bond: radicals formed | bond dissociation enthalpy (kJ/mol)
C-N: [CH2]OC(=O)COc1ccccc1 + O=[N+][O-] | 248
C-O: [CH2]C(=O)OC[N+](=O)[O-] + [O]c1ccccc1 | 250
C-H: O=C([CH]Oc1ccccc1)OC[N+](=O)[O-] + [H] | 371
C-O: [O]C(=O)COc1ccccc1 + [CH2][N+](=O)[O-] | 372
C-C: O=[C]OC[N+](=O)[O-] + [CH2]Oc1ccccc1 | 384
C-O: O=[C]COc1ccccc1 + [O]C[N+](=O)[O-] | 413
C-H: O=C(COc1ccccc1)O[CH][N+](=O)[O-] + [H] | 417
C-O: [O]CC(=O)OC[N+](=O)[O-] + [c]1ccccc1 | 431
C-H: O=C(COc1[c]cccc1)OC[N+](=O)[O-] + [H] | 472
C-H: O=C(COc1c[c]ccc1)OC[N+](=O)[O-] + [H] | 472
C-H: O=C(COc1cc[c]cc1)OC[N+](=O)[O-] + [H] | 476

## NC(C(=O)OCO)[N+](=O)[O-]

C-N: N[CH]C(=O)OCO + O=[N+][O-] | 164
C-C: N[CH][N+](=O)[O-] + O=[C]OCO | 307
C-H: N[C](C(=O)OCO)[N+](=O)[O-] + [H] | 338
C-N: [NH2] + O=C([CH][N+](=O)[O-])OCO | 375
C-O: NC(C([O])=O)[N+](=O)[O-] + [CH2]O | 401
C-H: NC(C(=O)O[CH]O)[N+](=O)[O-] + [H] | 410
C-O: NC([C]=O)[N+](=O)[O-] + [O]CO | 417
C-O: [CH2]OC(=O)C(N)[N+](=O)[O-] + [OH] | 419
N-H: [NH]C(C(=O)OCO)[N+](=O)[O-] + [H] | 438
O-H: NC(C(=O)OC[O])[N+](=O)[O-] + [H] | 448

## CC(CF)OC(=O)CCC(=O)O

C-C: [CH2]C(=O)OC(C)CF + [CH2]C(=O)O | 353
C-C: [CH3] + O=C(O)CCC(=O)O[CH]CF | 377
C-C: C[CH]OC(=O)CCC(=O)O + [CH2]F | 379
C-O: C[CH]CF + [O]C(=O)CCC(=O)O | 383
C-C: [CH2]CC(=O)OC(C)CF + O=[C]O | 395
C-C: CC(CF)O[C]=O + [CH2]CC(=O)O | 399
C-H: CC(CF)OC(=O)C[CH]C(=O)O + [H] | 402
C-H: CC(CF)OC(=O)[CH]CC(=O)O + [H] | 403
C-H: C[C](CF)OC(=O)CCC(=O)O + [H] | 416
C-H: CC([CH]F)OC(=O)CCC(=O)O + [H] | 419
C-O: CC([O])CF + O=[C]CCC(=O)O | 429
C-H: [CH2]C(CF)OC(=O)CCC(=O)O + [H] | 433
C-O: CC(CF)OC(=O)CC[C]=O + [OH] | 461
O-H: CC(CF)OC(=O)CCC([O])=O + [H] | 463
C-F: [CH2]C(C)OC(=O)CCC(=O)O + [F] | 473

## COC(C)(C)C[N+](=O)[O-]

C-N: [CH2]C(C)(C)OC + O=[N+][O-] | 256
C-O: C[O] + C[C](C)C[N+](=O)[O-] | 346
C-C: CO[C](C)C[N+](=O)[O-] + [CH3] | 348
C-O: [CH3] + CC(C)([O])C[N+](=O)[O-] | 348
C-C: CO[C](C)C + [CH2][N+](=O)[O-] | 356
C-H: [CH2]OC(C)(C)C[N+](=O)[O-] + [H] | 403
C-H: COC(C)(C)[CH][N+](=O)[O-] + [H] | 412
C-H: [CH2]C(C)(C[N+](=O)[O-])OC + [H] | 429